Calculated enthalpies of homolysis (isolated molecules, 298.15 K, some bonds left out, machine-learned potential, ±0.5 kcal/mol):

CC(=O)OC(N)C(=O)NCN(C)C:

{"bond": "C-N", "radicals_formed": "[CH2]NC(=O)C(N)OC(C)=O + C[N]C", "enthalpy_of_homolysis_kcal_per_mol": 75.2}
{"bond": "C-O", "radicals_formed": "CC([O])=O + CN(C)CNC(=O)[CH]N", "enthalpy_of_homolysis_kcal_per_mol": 76.7}
{"bond": "C-N", "radicals_formed": "C[N]CNC(=O)C(N)OC(C)=O + [CH3] (methyl radical)", "enthalpy_of_homolysis_kcal_per_mol": 80.2}
{"bond": "C-C", "radicals_formed": "CC(=O)O[CH]N + CN(C)CN[C]=O", "enthalpy_of_homolysis_kcal_per_mol": 85.0}
{"bond": "C-N", "radicals_formed": "CC(=O)O[CH]C(=O)NCN(C)C + [NH2] (amino radical)", "enthalpy_of_homolysis_kcal_per_mol": 85.9}
{"bond": "C-H", "radicals_formed": "CC(=O)O[C](N)C(=O)NCN(C)C + [H] (hydrogen atom)", "enthalpy_of_homolysis_kcal_per_mol": 90.0}
{"bond": "C-H", "radicals_formed": "CC(=O)OC(N)C(=O)N[CH]N(C)C + [H] (hydrogen atom)", "enthalpy_of_homolysis_kcal_per_mol": 92.7}
{"bond": "C-H", "radicals_formed": "[CH2]N(C)CNC(=O)C(N)OC(C)=O + [H] (hydrogen atom)", "enthalpy_of_homolysis_kcal_per_mol": 93.3}
{"bond": "C-N", "radicals_formed": "CC(=O)OC(N)C([NH])=O + [CH2]N(C)C", "enthalpy_of_homolysis_kcal_per_mol": 94.1}
{"bond": "C-C", "radicals_formed": "[CH3] (methyl radical) + CN(C)CNC(=O)C(N)O[C]=O", "enthalpy_of_homolysis_kcal_per_mol": 95.5}
{"bond": "C-O", "radicals_formed": "C[C]=O (acetyl radical) + CN(C)CNC(=O)C(N)[O]", "enthalpy_of_homolysis_kcal_per_mol": 98.4}
{"bond": "C-H", "radicals_formed": "[CH2]C(=O)OC(N)C(=O)NCN(C)C + [H] (hydrogen atom)", "enthalpy_of_homolysis_kcal_per_mol": 98.8}
{"bond": "C-N", "radicals_formed": "CC(=O)OC(N)[C]=O + CN(C)C[NH]", "enthalpy_of_homolysis_kcal_per_mol": 101.6}
{"bond": "N-H", "radicals_formed": "CC(=O)OC([NH])C(=O)NCN(C)C + [H] (hydrogen atom)", "enthalpy_of_homolysis_kcal_per_mol": 103.7}
{"bond": "N-H", "radicals_formed": "CC(=O)OC(N)C(=O)[N]CN(C)C + [H] (hydrogen atom)", "enthalpy_of_homolysis_kcal_per_mol": 110.1}

CC(=O)OC(N)C(=O)NCO:

{"bond": "C-O", "radicals_formed": "CC([O])=O + N[CH]C(=O)NCO", "enthalpy_of_homolysis_kcal_per_mol": 77.6}
{"bond": "C-N", "radicals_formed": "CC(=O)O[CH]C(=O)NCO + [NH2] (amino radical)", "enthalpy_of_homolysis_kcal_per_mol": 84.3}
{"bond": "C-C", "radicals_formed": "CC(=O)O[CH]N + O=[C]NCO", "enthalpy_of_homolysis_kcal_per_mol": 85.3}
{"bond": "C-O", "radicals_formed": "[CH2]NC(=O)C(N)OC(C)=O + [OH] (hydroxyl radical)", "enthalpy_of_homolysis_kcal_per_mol": 90.7}
{"bond": "C-H", "radicals_formed": "CC(=O)OC(N)C(=O)N[CH]O + [H] (hydrogen atom)", "enthalpy_of_homolysis_kcal_per_mol": 92.6}
{"bond": "C-C", "radicals_formed": "[CH3] (methyl radical) + NC(O[C]=O)C(=O)NCO", "enthalpy_of_homolysis_kcal_per_mol": 94.3}
{"bond": "C-O", "radicals_formed": "C[C]=O (acetyl radical) + NC([O])C(=O)NCO", "enthalpy_of_homolysis_kcal_per_mol": 98.0}
{"bond": "C-H", "radicals_formed": "[CH2]C(=O)OC(N)C(=O)NCO + [H] (hydrogen atom)", "enthalpy_of_homolysis_kcal_per_mol": 98.3}
{"bond": "C-N", "radicals_formed": "CC(=O)OC(N)C([NH])=O + [CH2]O", "enthalpy_of_homolysis_kcal_per_mol": 100.1}
{"bond": "C-N", "radicals_formed": "CC(=O)OC(N)[C]=O + [NH]CO", "enthalpy_of_homolysis_kcal_per_mol": 100.7}
{"bond": "N-H", "radicals_formed": "CC(=O)OC([NH])C(=O)NCO + [H] (hydrogen atom)", "enthalpy_of_homolysis_kcal_per_mol": 102.9}
{"bond": "O-H", "radicals_formed": "CC(=O)OC(N)C(=O)NC[O] + [H] (hydrogen atom)", "enthalpy_of_homolysis_kcal_per_mol": 106.5}
{"bond": "N-H", "radicals_formed": "CC(=O)OC(N)C(=O)[N]CO + [H] (hydrogen atom)", "enthalpy_of_homolysis_kcal_per_mol": 110.5}

CC(=O)OC(N)C(=O)NCS:

{"bond": "C-S", "radicals_formed": "[CH2]NC(=O)C(N)OC(C)=O + [SH] (sulfanyl radical)", "enthalpy_of_homolysis_kcal_per_mol": 67.0}
{"bond": "C-O", "radicals_formed": "CC([O])=O + N[CH]C(=O)NCS", "enthalpy_of_homolysis_kcal_per_mol": 78.3}
{"bond": "C-N", "radicals_formed": "CC(=O)O[CH]C(=O)NCS + [NH2] (amino radical)", "enthalpy_of_homolysis_kcal_per_mol": 84.5}
{"bond": "C-C", "radicals_formed": "CC(=O)O[CH]N + O=[C]NCS", "enthalpy_of_homolysis_kcal_per_mol": 85.4}
{"bond": "S-H", "radicals_formed": "CC(=O)OC(N)C(=O)NC[S] + [H] (hydrogen atom)", "enthalpy_of_homolysis_kcal_per_mol": 87.5}
{"bond": "C-H", "radicals_formed": "CC(=O)OC(N)C(=O)N[CH]S + [H] (hydrogen atom)", "enthalpy_of_homolysis_kcal_per_mol": 90.7}
{"bond": "C-H", "radicals_formed": "CC(=O)O[C](N)C(=O)NCS + [H] (hydrogen atom)", "enthalpy_of_homolysis_kcal_per_mol": 91.3}
{"bond": "C-C", "radicals_formed": "[CH3] (methyl radical) + NC(O[C]=O)C(=O)NCS", "enthalpy_of_homolysis_kcal_per_mol": 92.6}
{"bond": "C-N", "radicals_formed": "CC(=O)OC(N)C([NH])=O + [CH2]S", "enthalpy_of_homolysis_kcal_per_mol": 92.8}
{"bond": "C-O", "radicals_formed": "C[C]=O (acetyl radical) + NC([O])C(=O)NCS", "enthalpy_of_homolysis_kcal_per_mol": 98.2}
{"bond": "C-H", "radicals_formed": "[CH2]C(=O)OC(N)C(=O)NCS + [H] (hydrogen atom)", "enthalpy_of_homolysis_kcal_per_mol": 98.9}
{"bond": "C-N", "radicals_formed": "CC(=O)OC(N)[C]=O + [NH]CS", "enthalpy_of_homolysis_kcal_per_mol": 99.7}
{"bond": "N-H", "radicals_formed": "CC(=O)OC([NH])C(=O)NCS + [H] (hydrogen atom)", "enthalpy_of_homolysis_kcal_per_mol": 102.9}
{"bond": "N-H", "radicals_formed": "CC(=O)OC(N)C(=O)[N]CS + [H] (hydrogen atom)", "enthalpy_of_homolysis_kcal_per_mol": 109.1}

CC(=O)OCNC(=O)C(N)C#N:

{"bond": "C-C", "radicals_formed": "CC(=O)OCN[C]=O + N#C[CH]N", "enthalpy_of_homolysis_kcal_per_mol": 70.0}
{"bond": "C-H", "radicals_formed": "CC(=O)OCNC(=O)[C](N)C#N + [H] (hydrogen atom)", "enthalpy_of_homolysis_kcal_per_mol": 73.4}
{"bond": "C-N", "radicals_formed": "CC(=O)OCNC(=O)[CH]C#N + [NH2] (amino radical)", "enthalpy_of_homolysis_kcal_per_mol": 75.5}
{"bond": "C-O", "radicals_formed": "CC([O])=O + [CH2]NC(=O)C(N)C#N", "enthalpy_of_homolysis_kcal_per_mol": 85.4}
{"bond": "C-C", "radicals_formed": "[CH3] (methyl radical) + N#CC(N)C(=O)NCO[C]=O", "enthalpy_of_homolysis_kcal_per_mol": 95.5}
{"bond": "C-H", "radicals_formed": "CC(=O)O[CH]NC(=O)C(N)C#N + [H] (hydrogen atom)", "enthalpy_of_homolysis_kcal_per_mol": 98.3}
{"bond": "C-H", "radicals_formed": "[CH2]C(=O)OCNC(=O)C(N)C#N + [H] (hydrogen atom)", "enthalpy_of_homolysis_kcal_per_mol": 98.5}
{"bond": "C-O", "radicals_formed": "C[C]=O (acetyl radical) + N#CC(N)C(=O)NC[O]", "enthalpy_of_homolysis_kcal_per_mol": 100.8}
{"bond": "C-C", "radicals_formed": "CC(=O)OCNC(=O)[CH]N + [C]#N", "enthalpy_of_homolysis_kcal_per_mol": 101.1}
{"bond": "C-N", "radicals_formed": "[CH2]OC(C)=O + N#CC(N)C([NH])=O", "enthalpy_of_homolysis_kcal_per_mol": 101.5}
{"bond": "C-N", "radicals_formed": "CC(=O)OC[NH] + N#CC(N)[C]=O", "enthalpy_of_homolysis_kcal_per_mol": 101.9}
{"bond": "N-H", "radicals_formed": "CC(=O)OCNC(=O)C([NH])C#N + [H] (hydrogen atom)", "enthalpy_of_homolysis_kcal_per_mol": 102.4}
{"bond": "N-H", "radicals_formed": "CC(=O)OC[N]C(=O)C(N)C#N + [H] (hydrogen atom)", "enthalpy_of_homolysis_kcal_per_mol": 113.7}